# Electron affinities of radicals, computed (isolated molecules, 298.15 K, machine-learned potential, ±0.5 kcal/mol)

| radical | anion | electron affinity (kcal/mol) |
| --- | --- | --- |
| COc1ccc(C[NH])nn1 | COc1ccc(C[NH-])nn1 | 29.5 |